Computed conformers (gas phase, atoms numbered as in the SMILES, hydrogens last, ±0.1 kcal/mol)

**CNc1cscc1NC(C)=O**

conformer: shape | energy above the lowest (kcal/mol)
1: C1-N2-C3-C4 8°; C6-C7-N8-C9 -134°; C7-N8-C9-C10 177°; hydrogen bond N2-H···O11 1.96 Å | 0.00
2: C1-N2-C3-C4 -1°; C6-C7-N8-C9 -9°; C7-N8-C9-C10 178° | 0.61
3: C1-N2-C3-C4 -93°; C6-C7-N8-C9 5°; C7-N8-C9-C10 -179° | 1.20
4: C1-N2-C3-C4 16°; C6-C7-N8-C9 100°; C7-N8-C9-C10 7° | 1.83
5: C1-N2-C3-C4 13°; C6-C7-N8-C9 -56°; C7-N8-C9-C10 -2° | 2.48

**COc1c2c(nn1CNc1ccccc1)CCCCC2**

1: C1-O2-C3-C4 66°; N6-N7-C8-N9 -69°; N7-C8-N9-C10 -68°; C8-N9-C10-C11 -70° | 0.00
2: C1-O2-C3-C4 67°; N6-N7-C8-N9 -70°; N7-C8-N9-C10 -71°; C8-N9-C10-C11 116° | 0.15
3: C1-O2-C3-C4 -73°; N6-N7-C8-N9 127°; N7-C8-N9-C10 -57°; C8-N9-C10-C11 -14° | 0.52
4: C1-O2-C3-C4 -75°; N6-N7-C8-N9 -56°; N7-C8-N9-C10 -58°; C8-N9-C10-C11 -27° | 0.53
5: C1-O2-C3-C4 -67°; N6-N7-C8-N9 126°; N7-C8-N9-C10 -56°; C8-N9-C10-C11 -15° | 2.40

**CNCc1cc(N)[nH]c1C(N)=O**

1: C1-N2-C3-C4 173°; N2-C3-C4-C5 -123°; C5-C6-N7-H20 -127°; N8-C9-C10-N11 174°; C9-C10-N11-H23 -22°; hydrogen bond N11-H···N2 1.97 Å | 0.00
2: C1-N2-C3-C4 174°; N2-C3-C4-C5 -122°; C5-C6-N7-H20 126°; N8-C9-C10-N11 174°; C9-C10-N11-H23 -173°; hydrogen bond N11-H···N2 1.98 Å | 0.10
3: C1-N2-C3-C4 65°; N2-C3-C4-C5 -126°; C5-C6-N7-H20 -128°; N8-C9-C10-N11 174°; C9-C10-N11-H23 -21°; hydrogen bond N11-H···N2 1.96 Å | 0.29
4: C1-N2-C3-C4 64°; N2-C3-C4-C5 -124°; C5-C6-N7-H20 3°; N8-C9-C10-N11 174°; C9-C10-N11-H23 -173°; hydrogen bond N11-H···N2 1.97 Å | 0.37
5: C1-N2-C3-C4 171°; N2-C3-C4-C5 102°; C5-C6-N7-H20 -6°; N8-C9-C10-N11 180°; C9-C10-N11-H23 -168° | 5.64

**C#Cc1cc(C(C)=O)c(C=O)c(C(=O)Oc2ncns2)c1**

1: C4-C5-C6-C7 -12°; C5-C9-C10-O11 -91°; C9-C12-C13-O14 16°; C12-C13-O15-C16 -179°; C13-O15-C16-N17 179° | 0.00
2: C4-C5-C6-C7 -18°; C5-C9-C10-O11 132°; C9-C12-C13-O14 137°; C12-C13-O15-C16 178°; C13-O15-C16-N17 -178° | 0.22
3: C4-C5-C6-C7 71°; C5-C9-C10-O11 37°; C9-C12-C13-O14 17°; C12-C13-O15-C16 -178°; C13-O15-C16-N17 179° | 0.69
4: C4-C5-C6-C7 -30°; C5-C9-C10-O11 -174°; C9-C12-C13-O14 -110°; C12-C13-O15-C16 -177°; C13-O15-C16-N17 177° | 1.63

**C=Cc1ccc(C(=O)OC)cc1C(N)=O**

1: C1-C2-C3-C4 -31°; C5-C6-C7-O8 177°; C6-C7-O9-C10 180°; C11-C12-C13-N14 41°; C12-C13-N14-H25 176° | 0.00
2: C1-C2-C3-C4 -28°; C5-C6-C7-O8 -178°; C6-C7-O9-C10 180°; C11-C12-C13-N14 -36°; C12-C13-N14-H25 -15° | 0.14
3: C1-C2-C3-C4 -29°; C5-C6-C7-O8 0°; C6-C7-O9-C10 180°; C11-C12-C13-N14 44°; C12-C13-N14-H25 17° | 0.15
4: C1-C2-C3-C4 27°; C5-C6-C7-O8 0°; C6-C7-O9-C10 179°; C11-C12-C13-N14 38°; C12-C13-N14-H25 175° | 0.31
5: C1-C2-C3-C4 38°; C5-C6-C7-O8 -177°; C6-C7-O9-C10 -180°; C11-C12-C13-N14 -143°; C12-C13-N14-H25 11° | 0.80

**COC(=O)N1CCC(S)CC1**

1: C1-O2-C3-O4 1°; O2-C3-N5-C6 -7°; C7-C8-S9-H20 179° | 0.00
2: C1-O2-C3-O4 1°; O2-C3-N5-C6 -175°; C7-C8-S9-H20 -178° | 0.02
3: C1-O2-C3-O4 2°; O2-C3-N5-C6 -170°; C7-C8-S9-H20 58° | 0.55
4: C1-O2-C3-O4 0°; O2-C3-N5-C6 -5°; C7-C8-S9-H20 59° | 0.73
5: C1-O2-C3-O4 1°; O2-C3-N5-C6 -9°; C7-C8-S9-H20 -66° | 0.87